Computed molecules in contact (isolated molecules, best geometry found, against the relaxed molecules far apart, ±0.4 kJ/mol)

{"pair": "C=COCCO with acetylene, C#C", "interaction_energy_kj_per_mol": -14.1}
{"pair": "COCO[SiH3] with acetonitrile, CC#N", "interaction_energy_kj_per_mol": -15.3}
{"pair": "uracil, O=c1cc[nH]c(=O)[nH]1 with dimethyl sulfone, CS(C)(=O)=O", "interaction_energy_kj_per_mol": -58.7}

18
C=COCCO and C#C, interaction energy -14.1 kJ/mol
C 2.2626 0.8143 1.8461
C 1.8693 0.6076 0.5892
O 0.7346 -0.0006 0.1661
C -0.1520 -0.4442 1.1861
C -1.3816 -1.0165 0.5264
O -2.1927 -0.0281 -0.0690
H 3.2012 1.3184 2.0089
H 1.6921 0.5078 2.7073
H 2.4641 0.9285 -0.2541
H 0.3451 -1.2046 1.7958
H -0.4296 0.4009 1.8197
H -1.0853 -1.7800 -0.1983
H -1.9870 -1.4980 1.2936
H -1.7967 0.2248 -0.9076
C -0.3959 0.1574 -2.8053
C -1.3637 0.4254 -3.4695
H 0.4279 -0.0747 -2.1729
H -2.2125 0.6617 -4.0626

19
COCO[SiH3] and CC#N, interaction energy -15.3 kJ/mol
C 1.9872 -0.1294 0.5163
O 1.3637 -1.1268 -0.2810
C 0.2244 -1.6555 0.3057
O -0.8482 -0.7430 0.2760
Si -1.5633 -0.1234 1.6238
H 2.9136 0.1360 0.0171
H 1.3594 0.7560 0.6123
H 2.2132 -0.5237 1.5107
H -0.0495 -2.5238 -0.2882
H 0.4387 -1.9582 1.3399
H -2.1125 -1.2219 2.4470
H -2.6435 0.7480 1.1503
H -0.5898 0.6199 2.4456
C -0.4555 0.9760 -2.3309
C -0.4372 1.9143 -1.2162
N -0.4151 2.6479 -0.3230
H 0.3342 0.2421 -2.1904
H -1.4097 0.4568 -2.3482
H -0.3101 1.5087 -3.2667

23
O=c1cc[nH]c(=O)[nH]1 and CS(C)(=O)=O, interaction energy -58.7 kJ/mol
O -2.9248 2.5032 -3.0302
C -1.9634 2.0207 -2.4710
C -0.5717 2.1919 -2.8494
C 0.3895 1.5905 -2.1259
N 0.1068 0.8105 -1.0355
C -1.1696 0.5853 -0.5975
O -1.4257 -0.1122 0.3718
N -2.1398 1.2086 -1.3420
H -0.3437 2.8049 -3.7038
H 1.4392 1.6841 -2.3585
H 0.8475 0.3675 -0.4946
H -3.0906 1.0620 -1.0394
C 0.7349 -0.5163 2.8554
S 1.7125 -1.3973 1.6865
C 0.6183 -2.6342 1.0765
O 2.0106 -0.4968 0.5943
O 2.8056 -2.0256 2.3632
H -0.1579 -0.1521 2.3519
H 1.3563 0.3055 3.2037
H 0.4939 -1.1818 3.6795
H 0.3538 -3.2994 1.8938
H 1.1747 -3.1764 0.3154
H -0.2561 -2.1426 0.6558